Conformers of CO[C@@H]1CCc2c(S(N)(=O)=O)cn(CCO)c2C1 (calculated, isolated molecules, atoms numbered as in the SMILES, hydrogens last, machine-learned potential, ±0.1 kcal/mol)

conformer: shape, energy above the lowest (kcal/mol)
1: C1-O2-C3-C4 -78°; C6-C7-S8-N9 65°; C7-S8-N9-H27 96°; C12-N13-C14-C15 76°; N13-C14-C15-O16 59°, 0.00
2: C1-O2-C3-C4 -171°; C6-C7-S8-N9 72°; C7-S8-N9-H27 62°; C12-N13-C14-C15 -76°; N13-C14-C15-O16 -60°, 0.51
3: C1-O2-C3-C4 -79°; C6-C7-S8-N9 65°; C7-S8-N9-H27 -142°; C12-N13-C14-C15 81°; N13-C14-C15-O16 66°, 0.90
4: C1-O2-C3-C4 -170°; C6-C7-S8-N9 -65°; C7-S8-N9-H27 -92°; C12-N13-C14-C15 87°; N13-C14-C15-O16 178°, 1.45
5: C1-O2-C3-C4 -170°; C6-C7-S8-N9 179°; C7-S8-N9-H27 -117°; C12-N13-C14-C15 -77°; N13-C14-C15-O16 -59°, 1.75